Computed positions (Å), relaxed molecules. Atoms in no particular order

atom x y z
H1 0.987 0.029 0.065
H2 0.345 1.073 1.333
H3 0.808 1.144 -3.621
H4 0.432 2.333 -2.239
C5 0.247 1.388 -2.730
H6 -0.928 -0.395 -2.700
C7 -0.672 0.557 -2.254
O8 -1.228 2.317 -0.427
H9 2.351 -1.959 2.890
C10 0.644 -0.966 1.906
C11 0.278 0.078 0.893
H12 -1.882 -0.035 1.171
C13 1.981 -1.548 1.960
H14 -1.253 -1.152 -0.047
O15 0.893 -2.271 1.375
S16 -1.636 1.008 -0.854
H17 0.051 -0.976 2.815
C18 -1.136 -0.158 0.384
H19 2.729 -1.207 1.257
O20 -3.007 0.741 -1.174

SMILES: C=CS(=O)(=O)CC[C@@H]1CO1


atom x y z
H1 0.560 1.781 -1.235
O2 -4.076 -1.916 -0.042
H3 -4.527 -2.469 0.599
H4 2.027 1.581 -2.191
H5 1.474 -0.895 1.082
C6 -2.339 -0.129 -0.395
H7 3.788 0.498 0.014
H8 3.308 -1.189 -0.271
H9 -2.581 -0.294 -1.441
C10 1.227 0.085 0.669
O11 -2.861 -1.286 1.867
C12 3.196 -0.168 -0.631
N13 1.789 0.190 -0.657
H14 -2.605 0.898 -0.135
C15 -0.280 0.194 0.731
H16 3.599 -0.113 -1.640
B17 -3.109 -1.161 0.543
C18 1.618 1.533 -1.184
O19 -0.854 0.610 1.718
H20 -2.211 -0.629 2.154
O21 -0.888 -0.249 -0.354
H22 1.617 0.840 1.367
H23 2.127 2.288 -0.564

SMILES: CN(C)CC(=O)OCB(O)O


atom x y z
H1 1.897 -2.022 -1.243
H2 -0.332 1.988 -0.897
H3 -1.537 0.682 -0.993
C4 -1.235 1.458 0.940
H5 1.668 -2.153 0.501
H6 0.708 -3.170 -0.595
C7 -0.702 1.082 -0.423
F8 -2.208 2.367 0.811
C9 0.366 0.029 -0.367
C10 1.157 -2.192 -0.461
F11 -1.751 0.404 1.575
N12 0.119 -1.185 -0.526
F13 -0.298 1.983 1.731
Br14 2.149 0.728 -0.053

SMILES: C/N=C(\Br)CC(F)(F)F


atom x y z
O1 -0.379 -1.030 -0.975
C2 0.624 -1.566 -1.822
F3 -0.159 -3.821 -0.454
O4 1.081 0.625 -0.538
C5 -0.003 0.115 -0.360
O6 0.099 -2.739 -2.388
H7 0.802 4.693 2.561
H8 -0.185 3.510 3.431
H9 -1.665 2.087 1.886
F10 1.620 -4.156 -1.597
H11 1.532 -1.762 -1.256
C12 -1.045 0.629 0.519
C13 -0.006 3.972 2.465
H14 -0.899 4.485 2.116
C15 -0.862 1.751 1.241
C16 0.318 -3.874 -1.696
H17 -1.972 0.082 0.587
S18 0.549 2.747 1.258
H19 0.824 -0.886 -2.643
F20 -0.275 -4.860 -2.338

SMILES: CS/C=C\C(=O)OCOC(F)(F)F


atom x y z
N1 0.566 0.158 1.955
H2 2.470 -0.572 2.004
H3 0.306 2.158 2.380
H4 1.102 0.026 -1.213
H5 -1.357 0.754 2.408
C6 1.078 1.514 1.959
H7 -0.229 -3.201 -2.855
H8 -0.721 -4.246 -1.504
H9 2.364 1.472 0.238
C10 1.339 -2.034 1.064
H11 -0.602 3.717 0.136
C12 -0.533 -3.212 -1.811
C13 1.493 2.036 0.575
C14 1.474 -0.831 1.657
C15 0.329 0.781 -1.267
C16 -0.638 2.841 -0.502
H17 2.239 -2.636 1.045
O18 0.508 -2.635 -1.062
H19 -1.127 -0.992 2.286
C20 -1.708 2.667 -1.374
H21 -0.742 -2.056 0.466
H22 -0.770 -0.274 -2.771
H23 -1.239 0.002 0.816
C24 0.388 1.899 -0.435
H25 -0.001 -3.648 0.653
H26 -2.495 3.408 -1.416
H27 -1.464 -2.644 -1.702
H28 1.944 1.558 2.626
H29 1.795 3.080 0.675
C30 0.183 -2.616 0.327
C31 -0.862 -0.033 1.841
H32 -2.592 1.408 -2.872
C33 -1.762 1.544 -2.193
C34 -0.740 0.603 -2.139

SMILES: COC/C=C\N(C)CCc1ccccc1


atom x y z
F1 -3.028 -1.807 -0.727
C2 1.643 1.665 -1.434
F3 -3.180 -1.518 1.404
H4 1.648 1.646 0.770
O5 0.899 2.855 -1.614
H6 0.678 -0.786 -0.814
C7 -0.444 -1.787 1.570
C8 0.701 -0.828 1.373
H9 1.405 0.946 -2.227
H10 -0.964 3.563 -1.921
H11 1.202 -2.844 0.607
H12 -0.980 -1.779 2.508
C13 0.935 -2.323 1.514
H14 -0.898 2.175 -0.812
F15 -2.135 -0.083 0.204
C16 -2.377 -1.388 0.343
H17 0.937 -0.215 2.232
C18 -0.487 2.608 -1.726
C19 0.925 -0.195 0.062
H20 1.373 -2.703 2.423
C21 1.412 1.036 -0.096
O22 -1.257 -2.119 0.461
H23 -0.694 1.924 -2.557
H24 2.687 1.960 -1.543

SMILES: COC/C=C/[C@@H]1C[C@@H]1OC(F)(F)F


atom x y z
O1 2.871 -1.744 0.610
H2 2.805 0.635 -2.087
H3 5.415 -0.318 0.747
C4 4.621 0.191 0.207
H5 -3.746 0.664 -0.335
H6 -1.119 -0.649 0.513
C7 -1.771 -0.006 -0.066
H8 5.043 0.803 -0.589
C9 -4.470 0.004 2.251
S10 3.579 -1.085 -0.512
C11 -3.693 -0.812 1.313
H12 4.013 0.788 0.884
N13 -5.088 0.661 2.973
C14 -1.193 0.790 -1.131
C15 1.143 -0.021 -0.901
C16 2.425 0.018 -1.281
H17 0.404 1.437 -2.318
C18 0.104 0.787 -1.504
H19 -1.876 1.440 -1.665
H20 0.899 -0.704 -0.096
C21 -3.077 0.023 0.228
H22 -2.922 -1.345 1.869
H23 -4.367 -1.558 0.890

SMILES: C[S@@](=O)/C=C/C=C\C=C\CC#N


atom x y z
H1 2.726 -0.569 -1.429
H2 -2.345 1.585 1.494
H3 -1.412 3.006 1.968
H4 -2.015 -1.845 0.365
C5 0.692 -0.954 -1.565
H6 -1.674 -0.752 -2.964
H7 0.850 -1.314 -2.578
C8 -1.461 1.921 2.035
C9 -0.991 -1.746 0.029
C10 -0.694 -1.060 -1.077
C11 -1.745 -0.409 -1.929
H12 -1.605 0.673 -1.940
H13 -0.218 -2.213 0.622
H14 3.152 0.771 1.958
H15 -1.581 1.651 3.083
C16 -0.263 1.309 1.475
C17 1.773 -0.486 -0.919
C18 0.701 0.768 0.989
C19 1.858 0.167 0.393
H20 -2.745 -0.630 -1.559
H21 3.943 -0.140 0.548
C22 3.054 0.273 1.004

SMILES: C=C(C)/C=C\C(=C)C#CC